Bond strengths of CC(=O)Nc1cocc1Cl, computed (gas phase, 298.15 K, ±0.02 eV)

| bond | radicals formed | bond dissociation enthalpy (eV) |
| --- | --- | --- |
| C-N | C[C]=O + [NH]c1cocc1Cl | 3.602 |
| C-C | [CH3] + O=[C]Nc1cocc1Cl | 3.910 |
| N-H | CC(=O)[N]c1cocc1Cl + [H] | 4.183 |
| C-H | [CH2]C(=O)Nc1cocc1Cl + [H] | 4.244 |
| C-Cl | CC(=O)Nc1[c]coc1 + [Cl] | 4.434 |
| C-N | CC([NH])=O + Clc1[c]coc1 | 5.133 |
| C-H | CC(=O)Nc1co[c]c1Cl + [H] | 5.263 |
| C-H | CC(=O)Nc1[c]occ1Cl + [H] | 5.287 |